Enthalpies of homolysis (computed, gas phase, 298.15 K, some bonds left out, ±0.5 kcal/mol)

CC(C)C1CCC(CN)C(Cl)C1

bond: radicals formed; enthalpy of homolysis (kcal/mol)
C-H: [CH2]C(C)C1CCC(CN)C(Cl)C1 + hydrogen atom, [H]; 101.2
C-H: CC(C)C1C[CH]C(CN)C(Cl)C1 + hydrogen atom, [H]; 99.7
N-H: CC(C)C1CCC(C[NH])C(Cl)C1 + hydrogen atom, [H]; 99.1
C-H: CC(C)C1[CH]CC(CN)C(Cl)C1 + hydrogen atom, [H]; 98.7
C-H: CC(C)C1[CH]C(Cl)C(CN)CC1 + hydrogen atom, [H]; 98.4
C-H: CC(C)C1CCC(CN)[C](Cl)C1 + hydrogen atom, [H]; 97.1
C-H: CC(C)[C]1CCC(CN)C(Cl)C1 + hydrogen atom, [H]; 97.1
C-H: C[C](C)C1CCC(CN)C(Cl)C1 + hydrogen atom, [H]; 96.4
C-H: CC(C)C1CC[C](CN)C(Cl)C1 + hydrogen atom, [H]; 95.5
C-H: CC(C)C1CCC([CH]N)C(Cl)C1 + hydrogen atom, [H]; 93.0
C-C: methyl radical, [CH3] + C[CH]C1CCC(CN)C(Cl)C1; 87.2
C-Cl: CC(C)C1C[CH]C(CN)CC1 + chlorine atom, [Cl]; 86.6
C-N: [CH2]C1CCC(C(C)C)CC1Cl + amino radical, [NH2]; 86.5
C-C: isopropyl radical, C[CH]C + NCC1CC[CH]CC1Cl; 86.2
C-C: CC(C)C1CC[CH]C(Cl)C1 + [CH2]N; 81.1

CC(C)C1CCC(F)C(C2CC2)C1

C-F: CC(C)C1CC[CH]C(C2CC2)C1 + fluorine atom, [F]; 115.4
C-H: CC(C)C1CCC(F)C(C2[CH]C2)C1 + hydrogen atom, [H]; 108.9
C-H: CC(C)C1CCC(F)C([C]2CC2)C1 + hydrogen atom, [H]; 107.0
C-H: [CH2]C(C)C1CCC(F)C(C2CC2)C1 + hydrogen atom, [H]; 101.4
C-H: CC(C)C1C[CH]C(F)C(C2CC2)C1 + hydrogen atom, [H]; 100.5
C-C: CC(C)C1C[CH]C(F)CC1 + [CH]1CC1; 99.1
C-H: CC(C)C1[CH]C(C2CC2)C(F)CC1 + hydrogen atom, [H]; 99.1
C-H: CC(C)C1[CH]CC(F)C(C2CC2)C1 + hydrogen atom, [H]; 99.1
C-H: CC(C)C1CC[C](F)C(C2CC2)C1 + hydrogen atom, [H]; 99.0
C-H: CC(C)[C]1CCC(F)C(C2CC2)C1 + hydrogen atom, [H]; 97.4
C-H: C[C](C)C1CCC(F)C(C2CC2)C1 + hydrogen atom, [H]; 96.4
C-H: CC(C)C1CCC(F)[C](C2CC2)C1 + hydrogen atom, [H]; 96.1
C-C: methyl radical, [CH3] + C[CH]C1CCC(F)C(C2CC2)C1; 87.4
C-C: isopropyl radical, C[CH]C + FC1CC[CH]CC1C1CC1; 85.6

CC(C)C1CCC(N)C(CN)C1

C-H: [CH2]C(C)C1CCC(N)C(CN)C1 + hydrogen atom, [H]; 101.4
N-H: CC(C)C1CCC([NH])C(CN)C1 + hydrogen atom, [H]; 100.6
N-H: CC(C)C1CCC(N)C(C[NH])C1 + hydrogen atom, [H]; 100.6
C-H: CC(C)C1C[CH]C(N)C(CN)C1 + hydrogen atom, [H]; 99.5
C-H: CC(C)C1[CH]C(CN)C(N)CC1 + hydrogen atom, [H]; 98.7
C-H: CC(C)C1[CH]CC(N)C(CN)C1 + hydrogen atom, [H]; 98.5
C-H: CC(C)C1CCC(N)[C](CN)C1 + hydrogen atom, [H]; 98.1
C-H: CC(C)[C]1CCC(N)C(CN)C1 + hydrogen atom, [H]; 96.8
C-H: C[C](C)C1CCC(N)C(CN)C1 + hydrogen atom, [H]; 96.4
C-H: CC(C)C1CCC(N)C([CH]N)C1 + hydrogen atom, [H]; 93.0
C-H: CC(C)C1CC[C](N)C(CN)C1 + hydrogen atom, [H]; 90.8
C-C: methyl radical, [CH3] + C[CH]C1CCC(N)C(CN)C1; 87.0
C-N: CC(C)C1CC[CH]C(CN)C1 + amino radical, [NH2]; 86.8
C-C: isopropyl radical, C[CH]C + NCC1C[CH]CCC1N; 85.5
C-N: [CH2]C1CC(C(C)C)CCC1N + amino radical, [NH2]; 85.5
C-C: CC(C)C1C[CH]C(N)CC1 + [CH2]N; 82.0

CC(C)C1CCC(O)C(Br)C1

O-H: CC(C)C1CCC([O])C(Br)C1 + hydrogen atom, [H]; 108.7
C-H: [CH2]C(C)C1CCC(O)C(Br)C1 + hydrogen atom, [H]; 101.3
C-H: CC(C)C1C[CH]C(O)C(Br)C1 + hydrogen atom, [H]; 99.8
C-H: CC(C)C1[CH]CC(O)C(Br)C1 + hydrogen atom, [H]; 99.0
C-H: CC(C)C1CCC(O)[C](Br)C1 + hydrogen atom, [H]; 98.9
C-H: CC(C)[C]1CCC(O)C(Br)C1 + hydrogen atom, [H]; 97.0
C-H: CC(C)C1[CH]C(Br)C(O)CC1 + hydrogen atom, [H]; 96.7
C-H: C[C](C)C1CCC(O)C(Br)C1 + hydrogen atom, [H]; 96.3
C-H: CC(C)C1CC[C](O)C(Br)C1 + hydrogen atom, [H]; 91.5
C-C: methyl radical, [CH3] + C[CH]C1CCC(O)C(Br)C1; 87.5
C-C: isopropyl radical, C[CH]C + OC1CC[CH]CC1Br; 85.8
C-Br: CC(C)C1C[CH]C(O)CC1 + bromine atom, [Br]; 74.1

CC1CC(C#N)CCC1S

C-C: CC1C[CH]CCC1S + [C]#N; 120.3
C-H: [CH2]C1CC(C#N)CCC1S + hydrogen atom, [H]; 101.9
C-H: CC1[CH]C(C#N)CCC1S + hydrogen atom, [H]; 100.5
C-H: CC1CC(C#N)[CH]CC1S + hydrogen atom, [H]; 100.5
C-H: CC1CC(C#N)C[CH]C1S + hydrogen atom, [H]; 99.1
C-H: C[C]1CC(C#N)CCC1S + hydrogen atom, [H]; 96.3
C-H: CC1CC(C#N)CC[C]1S + hydrogen atom, [H]; 94.0
C-H: CC1C[C](C#N)CCC1S + hydrogen atom, [H]; 90.8
C-C: methyl radical, [CH3] + N#CC1C[CH]C(S)CC1; 89.4
S-H: CC1CC(C#N)CCC1[S] + hydrogen atom, [H]; 87.4
C-S: CC1[CH]CCC(C#N)C1 + sulfanyl radical, [SH]; 74.6

CC1CC(Cc2ccccc2)CCC1F

C-F: CC1[CH]CCC(Cc2ccccc2)C1 + fluorine atom, [F]; 115.6
C-H: CC1CC(Cc2cc[c]cc2)CCC1F + hydrogen atom, [H]; 112.9
C-H: CC1CC(Cc2c[c]ccc2)CCC1F + hydrogen atom, [H]; 112.5
C-H: CC1CC(Cc2[c]cccc2)CCC1F + hydrogen atom, [H]; 112.4
C-C: [CH2]C1CCC(F)C(C)C1 + phenyl radical, [c]1ccccc1; 103.7
C-H: [CH2]C1CC(Cc2ccccc2)CCC1F + hydrogen atom, [H]; 102.0
C-H: CC1CC(Cc2ccccc2)C[CH]C1F + hydrogen atom, [H]; 100.2
C-H: CC1CC(Cc2ccccc2)CC[C]1F + hydrogen atom, [H]; 99.8
C-H: CC1[CH]C(Cc2ccccc2)CCC1F + hydrogen atom, [H]; 99.4
C-H: CC1CC(Cc2ccccc2)[CH]CC1F + hydrogen atom, [H]; 99.3
C-H: CC1C[C](Cc2ccccc2)CCC1F + hydrogen atom, [H]; 98.0
C-H: C[C]1CC(Cc2ccccc2)CCC1F + hydrogen atom, [H]; 97.7
C-C: methyl radical, [CH3] + FC1[CH]CC(Cc2ccccc2)CC1; 90.2
C-H: CC1CC([CH]c2ccccc2)CCC1F + hydrogen atom, [H]; 88.5
C-C: CC1C[CH]CCC1F + benzyl radical, [CH2]c1ccccc1; 77.6

CC1CCC(C(=O)O)C(C)C1

C-O: CC1CCC([C]=O)C(C)C1 + hydroxyl radical, [OH]; 109.0
O-H: CC1CCC(C([O])=O)C(C)C1 + hydrogen atom, [H]; 109.0
C-H: [CH2]C1CC(C)CCC1C(=O)O + hydrogen atom, [H]; 101.9
C-H: [CH2]C1CCC(C(=O)O)C(C)C1 + hydrogen atom, [H]; 101.8
C-H: CC1C[CH]C(C(=O)O)C(C)C1 + hydrogen atom, [H]; 99.8
C-H: CC1[CH]CC(C(=O)O)C(C)C1 + hydrogen atom, [H]; 99.5
C-H: CC1[CH]C(C)C(C(=O)O)CC1 + hydrogen atom, [H]; 99.5
C-H: C[C]1CC(C)CCC1C(=O)O + hydrogen atom, [H]; 99.0
C-H: C[C]1CCC(C(=O)O)C(C)C1 + hydrogen atom, [H]; 97.5
C-H: CC1CC[C](C(=O)O)C(C)C1 + hydrogen atom, [H]; 92.4
C-C: CC1[CH]CCC(C)C1 + O=[C]O; 92.2
C-C: CC1C[CH]C(C(=O)O)CC1 + methyl radical, [CH3]; 89.8
C-C: methyl radical, [CH3] + CC1C[CH]CCC1C(=O)O; 89.6